Computed bond strengths of C=CS(=O)(=O)CCc1ccc(F)cc1 (isolated molecules, 298.15 K, ±0.03 eV)

bond: radicals formed | bond dissociation enthalpy (eV)
C-S: [CH]=C + O=[S](=O)CCc1ccc(F)cc1 | 3.463
C-S: C=C[S](=O)=O + [CH2]Cc1ccc(F)cc1 | 3.172
C-C: [CH2]S(=O)(=O)C=C + [CH2]c1ccc(F)cc1 | 3.527
C-C: [CH2]CS(=O)(=O)C=C + Fc1cc[c]cc1 | 4.494
C-F: C=CS(=O)(=O)CCc1cc[c]cc1 + [F] | 5.484
C-H: [CH]=CS(=O)(=O)CCc1ccc(F)cc1 + [H] | 4.814
C-H: C=[C]S(=O)(=O)CCc1ccc(F)cc1 + [H] | 4.838
C-H: C=CS(=O)(=O)[CH]Cc1ccc(F)cc1 + [H] | 4.326
C-H: C=CS(=O)(=O)C[CH]c1ccc(F)cc1 + [H] | 3.813
C-H: C=CS(=O)(=O)CCc1[c]cc(F)cc1 + [H] | 4.929
C-H: C=CS(=O)(=O)CCc1c[c]c(F)cc1 + [H] | 5.002